Computed bonds broken and formed (gas phase, 298.15 K, bond dissociation enthalpies in kJ/mol, from a machine-learned potential, ±3 kJ/mol)

ON=Cc1nnn(CC(O)NCc2ccc3nc[nH]c3c2)n1 + ClCl (chlorine) -> Cl (hydrogen chloride) + ON=Cc1nnn(CC(O)(Cl)NCc2ccc3nc[nH]c3c2)n1
Broken: H-C in ON=Cc1nnn(CC(O)NCc2ccc3nc[nH]c3c2)n1 394.2, Cl-Cl in ClCl (chlorine) 242.0
Formed: H-Cl in Cl (hydrogen chloride) 431.1, C-Cl in ON=Cc1nnn(CC(O)(Cl)NCc2ccc3nc[nH]c3c2)n1 335.3
ΔH = 636.2 - 766.4 = -130.2 kJ/mol

C#CC1CC(SC)OC1=O + F (hydrogen fluoride) -> CF (fluoromethane) + C#CC1CC(S)OC1=O
Broken: C-S in C#CC1CC(SC)OC1=O 319.8, F-H in F (hydrogen fluoride) 570.3
Formed: C-F in CF (fluoromethane) 461.5, S-H in C#CC1CC(S)OC1=O 370.3
ΔH = 890.1 - 831.8 = 58.3 kJ/mol